Computed conformers (gas phase, atoms numbered as in the SMILES, hydrogens last, ±0.4 kJ/mol)

C#C/C=C\O[C@@H](C#C)C=C:

conformer: shape | ΔE (kJ/mol)
- 1: C3-C4-O5-C6 -166°; C4-O5-C6-C7 -53°; O5-C6-C9-C10 9° | 0.0
- 2: C3-C4-O5-C6 176°; C4-O5-C6-C7 168°; O5-C6-C9-C10 121° | 2.8
- 3: C3-C4-O5-C6 -164°; C4-O5-C6-C7 -55°; O5-C6-C9-C10 113° | 3.3
- 4: C3-C4-O5-C6 7°; C4-O5-C6-C7 74°; O5-C6-C9-C10 -128° | 3.5
- 5: C3-C4-O5-C6 9°; C4-O5-C6-C7 73°; O5-C6-C9-C10 121° | 4.4

C=C[C@@H]1C(=O)N[C@@H]1C(F)(F)F:

- 1: C1-C2-C3-C4 -128°; N6-C7-C8-F9 -51° | 0.0
- 2: C1-C2-C3-C4 -17°; N6-C7-C8-F9 70° | 0.7

C=C[C@@H]1C(=O)N[C@H]1C(F)(F)F:

- 1: C1-C2-C3-C4 -129°; N6-C7-C8-F9 -66° | 0.0
- 2: C1-C2-C3-C4 176°; N6-C7-C8-F9 -66° | 6.8

CCOC1(C(=O)c2cc(S)n(/C=N/c3ccccc3)n2)CCCC1:

- 1: C1-C2-O3-C4 -154°; C2-O3-C4-C5 73°; O3-C4-C5-O6 -3°; C4-C5-C7-C8 -177°; C8-C9-S10-H31 -3° | 0.0
- 2: C1-C2-O3-C4 -174°; C2-O3-C4-C5 64°; O3-C4-C5-O6 -140°; C4-C5-C7-C8 2°; C8-C9-S10-H31 179° | 0.5
- 3: C1-C2-O3-C4 -166°; C2-O3-C4-C5 66°; O3-C4-C5-O6 -143°; C4-C5-C7-C8 7°; C8-C9-S10-H31 178° | 1.4
- 4: C1-C2-O3-C4 176°; C2-O3-C4-C5 166°; O3-C4-C5-O6 127°; C4-C5-C7-C8 173°; C8-C9-S10-H31 177° | 5.3
- 5: C1-C2-O3-C4 175°; C2-O3-C4-C5 165°; O3-C4-C5-O6 127°; C4-C5-C7-C8 172°; C8-C9-S10-H31 1° | 8.0